Torsional energies (computed, isolated molecules, the rest relaxed at each angle, atoms numbered as in the SMILES, hydrogens last, ±0.004 eV)

**Clc1ccc(C2=C[C@@H]2C2CC2)cc1**

| C4-C5-C6-C7 angle (degrees) | relative energy (eV) |
| --- | --- |
| 0 | 0.000 |
| 60 | 0.130 |
| 120 | 0.103 |
| 180 | 0.000 |
| 240 | 0.129 |
| 300 | 0.102 |

**CC/C=C/c1ccccc1**

| C3-C4-C5-C6 angle (degrees) | relative energy (eV) |
| --- | --- |
| 0 | 0.000 |
| 60 | 0.084 |
| 120 | 0.082 |
| 180 | 0.000 |
| 240 | 0.082 |
| 300 | 0.084 |

**NC[C@@H]1C=CCCC1**

| N1-C2-C3-C4 angle (degrees) | relative energy (eV) |
| --- | --- |
| 0 | 0.194 |
| 60 | 0.108 |
| 120 | 0.256 |
| 180 | 0.010 |
| 240 | 0.152 |
| 300 | 0.012 |

**CC#Cc1nccc(C(F)(F)F)n1**

| C7-C8-C9-F10 angle (degrees) | relative energy (eV) |
| --- | --- |
| 0 | 0.000 |
| 60 | 0.036 |
| 120 | 0.000 |
| 180 | 0.036 |
| 240 | 0.000 |
| 300 | 0.036 |